Computed reaction enthalpies from bond strengths (isolated molecules, 298.15 K, bond dissociation enthalpies in kJ/mol, ±2 kJ/mol):

N#CC#CCC1CCC1 + ClCl → ClC1CCC1 + N#CC#CCCl
Broken: C-C in N#CC#CCC1CCC1 332, Cl-Cl in ClCl 242
Formed: C-Cl in ClC1CCC1 365, C-Cl in N#CC#CCCl 279
ΔH = 574 - 644 = -70 kJ/mol

N#CCC#CCBr + Cl → N#CCCl + C#CCBr
Broken: C-C in N#CCC#CCBr 479, Cl-H in Cl 431
Formed: C-Cl in N#CCCl 297, C-H in C#CCBr 560
ΔH = 910 - 857 = 53 kJ/mol

N#CCC#CCC(N)=O + O → N#CCO + C#CCC(N)=O
Broken: C-C in N#CCC#CCC(N)=O 479, O-H in O 496
Formed: C-O in N#CCO 348, C-H in C#CCC(N)=O 559
ΔH = 975 - 907 = 68 kJ/mol

N#CCC#CCF + ClCl → N#CCC#CC(F)Cl + Cl
Broken: C-H in N#CCC#CCF 374, Cl-Cl in ClCl 242
Formed: C-Cl in N#CCC#CC(F)Cl 299, H-Cl in Cl 431
ΔH = 616 - 730 = -114 kJ/mol